Calculated conformers (gas phase, atoms numbered as in the SMILES, hydrogens last, from a machine-learned potential, ±0.4 kJ/mol)

CN[C@H]1CCN[C@@H](/C=N\O)C1

| conformer | shape | ΔE (kJ/mol) |
| --- | --- | --- |
| 1 | C1-N2-C3-C4 168°; N6-C7-C8-N9 -157°; C8-N9-O10-H24 178°; N2 on C3 equatorial; C8 on C7 equatorial | 0.00 |
| 2 | C1-N2-C3-C4 62°; N6-C7-C8-N9 -156°; C8-N9-O10-H24 179°; N2 on C3 equatorial; C8 on C7 equatorial | 2.10 |
| 3 | C1-N2-C3-C4 167°; N6-C7-C8-N9 -158°; C8-N9-O10-H24 177°; N2 on C3 equatorial; C8 on C7 equatorial | 3.72 |
| 4 | C1-N2-C3-C4 167°; N6-C7-C8-N9 -48°; C8-N9-O10-H24 19°; N2 on C3 equatorial; C8 on C7 equatorial; hydrogen bond O10-H···N6 1.83 Å | 7.44 |

NCc1cccc(C(=O)NCC(F)(F)F)c1

| conformer | shape | ΔE (kJ/mol) |
| --- | --- | --- |
| 1 | H17-N1-C2-C3 -172°; N1-C2-C3-C4 -141°; C6-C7-C8-O9 -19°; C7-C8-N10-C11 178°; C8-N10-C11-C12 -109° | 0.00 |
| 2 | H17-N1-C2-C3 69°; N1-C2-C3-C4 33°; C6-C7-C8-O9 -155°; C7-C8-N10-C11 -180°; C8-N10-C11-C12 118° | 1.23 |
| 3 | H17-N1-C2-C3 177°; N1-C2-C3-C4 -44°; C6-C7-C8-O9 157°; C7-C8-N10-C11 -177°; C8-N10-C11-C12 104° | 1.42 |
| 4 | H17-N1-C2-C3 -59°; N1-C2-C3-C4 -97°; C6-C7-C8-O9 154°; C7-C8-N10-C11 179°; C8-N10-C11-C12 -121° | 2.68 |
| 5 | H17-N1-C2-C3 60°; N1-C2-C3-C4 96°; C6-C7-C8-O9 -156°; C7-C8-N10-C11 176°; C8-N10-C11-C12 -102° | 2.94 |